Bond dissociation enthalpy by substituent, calculated (isolated molecules, 298.15 K, machine-learned potential, ±2 kJ/mol):

{"substituent": "hydroxy", "molecule": "CS(=O)(=O)CC#CCO", "product": "CS(=O)(=O)CC#C[CH]O + [H]", "bond_dissociation_enthalpy_kj_per_mol": 348}
{"substituent": "methoxy", "molecule": "COCC#CCS(C)(=O)=O", "product": "CO[CH]C#CCS(C)(=O)=O + [H]", "bond_dissociation_enthalpy_kj_per_mol": 349}
{"substituent": "mercapto", "molecule": "CS(=O)(=O)CC#CCS", "product": "CS(=O)(=O)CC#C[CH]S + [H]", "bond_dissociation_enthalpy_kj_per_mol": 353}
{"substituent": "nitro", "molecule": "CS(=O)(=O)CC#CC[N+](=O)[O-]", "product": "CS(=O)(=O)CC#C[CH][N+](=O)[O-] + [H]", "bond_dissociation_enthalpy_kj_per_mol": 367}
{"substituent": "fluoro", "molecule": "CS(=O)(=O)CC#CCF", "product": "CS(=O)(=O)CC#C[CH]F + [H]", "bond_dissociation_enthalpy_kj_per_mol": 372}
{"substituent": "ethyl", "molecule": "CCCC#CCS(C)(=O)=O", "product": "CC[CH]C#CCS(C)(=O)=O + [H]", "bond_dissociation_enthalpy_kj_per_mol": 374}
{"substituent": "isopropyl", "molecule": "CC(C)CC#CCS(C)(=O)=O", "product": "CC(C)[CH]C#CCS(C)(=O)=O + [H]", "bond_dissociation_enthalpy_kj_per_mol": 376}
{"substituent": "H", "molecule": "CC#CCS(C)(=O)=O", "product": "[CH2]C#CCS(C)(=O)=O + [H]", "bond_dissociation_enthalpy_kj_per_mol": 382}

{"substituent": "methyl", "molecule": "COc1c[nH]c2cc(C)ccc12", "product": "COc1c[nH]c2cc(C)c[c]c12 + [H]", "bond_dissociation_enthalpy_kj_per_mol": 476}
{"substituent": "hydroxymethyl", "molecule": "COc1c[nH]c2cc(CO)ccc12", "product": "COc1c[nH]c2cc(CO)c[c]c12 + [H]", "bond_dissociation_enthalpy_kj_per_mol": 477}
{"substituent": "acetamido", "molecule": "COc1c[nH]c2cc(NC(C)=O)ccc12", "product": "COc1c[nH]c2cc(NC(C)=O)c[c]c12 + [H]", "bond_dissociation_enthalpy_kj_per_mol": 477}
{"substituent": "acetyl", "molecule": "COc1c[nH]c2cc(C(C)=O)ccc12", "product": "COc1c[nH]c2cc(C(C)=O)c[c]c12 + [H]", "bond_dissociation_enthalpy_kj_per_mol": 477}
{"substituent": "carboxy", "molecule": "COc1c[nH]c2cc(C(=O)O)ccc12", "product": "COc1c[nH]c2cc(C(=O)O)c[c]c12 + [H]", "bond_dissociation_enthalpy_kj_per_mol": 478}
{"substituent": "fluoro", "molecule": "COc1c[nH]c2cc(F)ccc12", "product": "COc1c[nH]c2cc(F)c[c]c12 + [H]", "bond_dissociation_enthalpy_kj_per_mol": 478}
{"substituent": "methylsulfonyl", "molecule": "COc1c[nH]c2cc(S(C)(=O)=O)ccc12", "product": "COc1c[nH]c2cc(S(C)(=O)=O)c[c]c12 + [H]", "bond_dissociation_enthalpy_kj_per_mol": 479}
{"substituent": "cyano", "molecule": "COc1c[nH]c2cc(C#N)ccc12", "product": "COc1c[nH]c2cc(C#N)c[c]c12 + [H]", "bond_dissociation_enthalpy_kj_per_mol": 479}

{"substituent": "isopropyl", "molecule": "CC(C)CC(CO)c1ccc(N)cc1", "product": "CC(C)C[CH]c1ccc(N)cc1 + [CH2]O", "bond_dissociation_enthalpy_kj_per_mol": 309}
{"substituent": "H", "molecule": "CC(CO)c1ccc(N)cc1", "product": "C[CH]c1ccc(N)cc1 + [CH2]O", "bond_dissociation_enthalpy_kj_per_mol": 311}
{"substituent": "ethyl", "molecule": "CCCC(CO)c1ccc(N)cc1", "product": "CCC[CH]c1ccc(N)cc1 + [CH2]O", "bond_dissociation_enthalpy_kj_per_mol": 313}
{"substituent": "allyl", "molecule": "C=CCCC(CO)c1ccc(N)cc1", "product": "C=CCC[CH]c1ccc(N)cc1 + [CH2]O", "bond_dissociation_enthalpy_kj_per_mol": 314}
{"substituent": "cyanomethyl", "molecule": "N#CCCC(CO)c1ccc(N)cc1", "product": "N#CCC[CH]c1ccc(N)cc1 + [CH2]O", "bond_dissociation_enthalpy_kj_per_mol": 316}
{"substituent": "chloromethyl", "molecule": "Nc1ccc(C(CO)CCCl)cc1", "product": "Nc1ccc([CH]CCCl)cc1 + [CH2]O", "bond_dissociation_enthalpy_kj_per_mol": 317}